## Reaction enthalpies from bond strengths (calculated, isolated molecules, 298.15 K, bond dissociation enthalpies in kJ/mol, machine-learned potential, ±2 kJ/mol)

c1cc(-c2ccno2)ccn1 + hydrogen, [H][H] → c1cnoc1 + pyridine, c1ccncc1
Broken: C-C in c1cc(-c2ccno2)ccn1 523.0, H-H in hydrogen, [H][H] 435.4
Formed: C-H in c1cnoc1 497.3, C-H in pyridine, c1ccncc1 468.2
ΔH = 958.4 - 965.5 = -7.1 kJ/mol

c1cc(C2CC2)no1 + chloromethane, CCl → methane, C + ClC1CC1c1ccon1
Broken: H-C in c1cc(C2CC2)no1 455.6, C-Cl in chloromethane, CCl 349.7
Formed: H-C in methane, C 438.0, C-Cl in ClC1CC1c1ccon1 376.5
ΔH = 805.3 - 814.5 = -9.2 kJ/mol

c1cc(C2CO2)on1 + chloromethane, CCl → methane, C + Clc1cc(C2CO2)on1
Broken: H-C in c1cc(C2CO2)on1 489.1, C-Cl in chloromethane, CCl 349.7
Formed: H-C in methane, C 438.0, C-Cl in Clc1cc(C2CO2)on1 409.4
ΔH = 838.8 - 847.4 = -8.6 kJ/mol

c1ccc(-c2ccno2)cc1 + ammonia, N → aniline, Nc1ccccc1 + c1cnoc1
Broken: C-C in c1ccc(-c2ccno2)cc1 528.7, N-H in ammonia, N 448.6
Formed: C-N in aniline, Nc1ccccc1 434.9, C-H in c1cnoc1 497.3
ΔH = 977.3 - 932.2 = 45.1 kJ/mol

c1ccc(Oc2ccno2)cc1 + hydrogen peroxide, OO → Oc1cc(Oc2ccccc2)on1 + water, O
Broken: C-H in c1ccc(Oc2ccno2)cc1 485.6, O-O in hydrogen peroxide, OO 209.5
Formed: C-O in Oc1cc(Oc2ccccc2)on1 490.5, H-O in water, O 496.4
ΔH = 695.1 - 986.9 = -291.8 kJ/mol

c1cnoc1 + chlorine, ClCl → Clc1ccon1 + hydrogen chloride, Cl
Broken: C-H in c1cnoc1 490.3, Cl-Cl in chlorine, ClCl 242.0
Formed: C-Cl in Clc1ccon1 409.7, H-Cl in hydrogen chloride, Cl 431.1
ΔH = 732.3 - 840.8 = -108.5 kJ/mol